**Conformers (calculated, isolated molecules, atoms numbered as in the SMILES, hydrogens last, ±0.004 eV)**

COc1ccc(N2C[C@H]2NC(C)=O)cc1

| conformer | shape | ΔE (eV) |
| --- | --- | --- |
| 1 | C1-O2-C3-C4 179°; C5-C6-N7-C8 -58°; C8-C9-N10-C11 -117°; C9-N10-C11-C12 -177° | 0.000 |
| 2 | C1-O2-C3-C4 -180°; C5-C6-N7-C8 131°; C8-C9-N10-C11 -110°; C9-N10-C11-C12 179° | 0.000 |
| 3 | C1-O2-C3-C4 1°; C5-C6-N7-C8 127°; C8-C9-N10-C11 -111°; C9-N10-C11-C12 178° | 0.001 |
| 4 | C1-O2-C3-C4 0°; C5-C6-N7-C8 -54°; C8-C9-N10-C11 -131°; C9-N10-C11-C12 -175° | 0.002 |
| 5 | C1-O2-C3-C4 -1°; C5-C6-N7-C8 -52°; C8-C9-N10-C11 -106°; C9-N10-C11-C12 176° | 0.004 |

COc1ccc(N2C[C@H]2S(C)(=O)=O)cc1

| conformer | shape | ΔE (eV) |
| --- | --- | --- |
| 1 | C1-O2-C3-C4 -179°; C5-C6-N7-C8 -54°; C8-C9-S10-C11 35° | 0.000 |
| 2 | C1-O2-C3-C4 -179°; C5-C6-N7-C8 133°; C8-C9-S10-C11 34° | 0.004 |
| 3 | C1-O2-C3-C4 179°; C5-C6-N7-C8 133°; C8-C9-S10-C11 -96° | 0.050 |
| 4 | C1-O2-C3-C4 0°; C5-C6-N7-C8 -144°; C8-C9-S10-C11 127° | 0.051 |
| 5 | C1-O2-C3-C4 179°; C5-C6-N7-C8 -161°; C8-C9-S10-C11 145° | 0.091 |

COc1ccc(N2C[C@H]2SC)cc1

| conformer | shape | ΔE (eV) |
| --- | --- | --- |
| 1 | C1-O2-C3-C4 0°; C5-C6-N7-C8 -53°; C8-C9-S10-C11 139° | 0.000 |
| 2 | C1-O2-C3-C4 -179°; C5-C6-N7-C8 -52°; C8-C9-S10-C11 144° | 0.006 |
| 3 | C1-O2-C3-C4 -1°; C5-C6-N7-C8 -53°; C8-C9-S10-C11 -89° | 0.053 |
| 4 | C1-O2-C3-C4 -179°; C5-C6-N7-C8 -56°; C8-C9-S10-C11 -87° | 0.054 |
| 5 | C1-O2-C3-C4 1°; C5-C6-N7-C8 -148°; C8-C9-S10-C11 141° | 0.103 |

COc1ccc(N2C[C@H]2c2ccccc2)cc1

| conformer | shape | ΔE (eV) |
| --- | --- | --- |
| 1 | C1-O2-C3-C4 180°; C5-C6-N7-C8 134°; C8-C9-C10-C11 54° | 0.000 |
| 2 | C1-O2-C3-C4 -179°; C5-C6-N7-C8 -54°; C8-C9-C10-C11 52° | 0.001 |

CP(C)[C@H]1C[N@]1F

| conformer | shape | ΔE (eV) |
| --- | --- | --- |
| 1 | C1-P2-C4-C5 -134° | 0.000 |
| 2 | C1-P2-C4-C5 105° | 0.030 |

16
CP(C)[C@H]1C[N@]1F conformer 1, 0.000 eV
C -0.476 -1.748 1.032
P 0.775 -1.040 -0.107
C -0.271 -0.818 -1.599
C 0.774 0.669 0.550
C 0.717 1.894 -0.282
N -0.474 1.458 0.464
F -0.538 2.272 1.641
H -0.736 -2.751 0.696
H -0.056 -1.827 2.034
H -1.375 -1.132 1.066
H -0.514 -1.807 -1.985
H -1.194 -0.281 -1.380
H 0.285 -0.293 -2.375
H 1.286 0.791 1.496
H 0.601 1.831 -1.354
H 1.196 2.782 0.100

16
CP(C)[C@H]1C[N@]1F conformer 2, 0.030 eV
C -0.076 1.986 0.461
P -0.977 0.406 0.201
C -1.157 0.440 -1.624
C 0.463 -0.713 0.295
C 0.714 -1.557 1.489
N 0.108 -2.151 0.289
F 1.167 -2.824 -0.402
H -0.762 2.815 0.290
H 0.271 2.045 1.491
H 0.777 2.091 -0.211
H -1.909 1.179 -1.898
H -0.219 0.683 -2.125
H -1.501 -0.536 -1.961
H 1.331 -0.487 -0.313
H 0.041 -1.513 2.333
H 1.729 -1.865 1.684

CP(C)[C@H]1C[N@@]1F

| conformer | shape | ΔE (eV) |
| --- | --- | --- |
| 1 | C1-P2-C4-C5 111° | 0.000 |
| 2 | C1-P2-C4-C5 -128° | 0.046 |
| 3 | C1-P2-C4-C5 2° | 0.052 |

16
CP(C)[C@H]1C[N@@]1F conformer 1, 0.000 eV
C 0.113 -1.710 -1.050
P 0.101 0.125 -0.928
C -1.712 0.406 -0.900
C 0.398 0.213 0.878
C 1.689 0.733 1.396
N 0.464 1.524 1.561
F 0.483 2.552 0.564
H 1.127 -2.083 -0.915
H -0.217 -1.992 -2.049
H -0.543 -2.181 -0.317
H -1.907 1.450 -0.663
H -2.213 -0.229 -0.167
H -2.121 0.196 -1.888
H -0.150 -0.499 1.487
H 2.382 1.119 0.664
H 2.105 0.375 2.326

16
CP(C)[C@H]1C[N@@]1F conformer 2, 0.046 eV
C 0.297 -0.389 -2.002
P 0.782 -0.895 -0.306
C 1.611 0.629 0.285
C -0.855 -0.874 0.512
C -1.157 -0.148 1.769
N -1.871 0.214 0.536
F -1.281 1.425 0.050
H -0.341 -1.157 -2.435
H 1.196 -0.319 -2.612
H -0.228 0.564 -2.013
H 1.820 0.545 1.350
H 1.046 1.537 0.091
H 2.571 0.684 -0.228
H -1.372 -1.816 0.370
H -0.436 0.585 2.099
H -1.783 -0.583 2.533

16
CP(C)[C@H]1C[N@@]1F conformer 3, 0.052 eV
C -1.694 -0.020 0.233
P -0.242 1.067 0.499
C 0.417 0.281 2.027
C 1.013 0.348 -0.635
C 0.819 -0.805 -1.545
N 0.950 0.556 -2.097
F -0.382 0.995 -2.405
H -2.425 0.213 1.008
H -2.144 0.190 -0.734
H -1.441 -1.079 0.300
H 0.534 -0.798 1.921
H 1.378 0.723 2.285
H -0.273 0.482 2.846
H 2.021 0.533 -0.282
H 1.641 -1.458 -1.798
H -0.171 -1.228 -1.622